**Conformers of CO[C@H]1[C@H](/C=C/c2cnco2)C[C@]1(OC(F)(F)F)/C(C)=N\O (calculated, gas phase, atoms numbered as in the SMILES, hydrogens last, ±0.4 kJ/mol)**

conformer: shape | ΔE (kJ/mol)
1: C1-O2-C3-C4 74°; C3-C4-C5-C6 131°; C5-C6-C7-C8 -179°; C12-C13-O14-C15 -81°; C13-O14-C15-F16 56° | 0.00
2: C1-O2-C3-C4 153°; C3-C4-C5-C6 122°; C5-C6-C7-C8 179°; C12-C13-O14-C15 -172°; C13-O14-C15-F16 -36° | 4.84
3: C1-O2-C3-C4 69°; C3-C4-C5-C6 -110°; C5-C6-C7-C8 180°; C12-C13-O14-C15 -169°; C13-O14-C15-F16 -155° | 5.61
4: C1-O2-C3-C4 74°; C3-C4-C5-C6 3°; C5-C6-C7-C8 -179°; C12-C13-O14-C15 -85°; C13-O14-C15-F16 51° | 5.82
5: C1-O2-C3-C4 74°; C3-C4-C5-C6 -107°; C5-C6-C7-C8 10°; C12-C13-O14-C15 -85°; C13-O14-C15-F16 -71° | 9.87